## Calculated isomers (gas phase, 298.15 K, machine-learned potential, ±0.009 eV)

### C8H15NO3S

isomer: enthalpy above the lowest of these (eV)
- CN(C)C/C=C/C(=O)CS(C)(=O)=O: 0.000
- CN(C)C/C=C\C(=O)CS(C)(=O)=O: 0.081

### C8H14O

- C/C(=C\C=O)C(C)(C)C: 0.000
- C/C(=C/C=O)C(C)(C)C: 0.177